## Reaction thermochemistry (calculated, isolated molecules, 298.15 K, ±3 kJ/mol)

reaction: type | ΔH (kJ/mol)
COC(CS(C)(=O)=O)OC(C)=O + methane, C → COC(C)OC(C)=O + dimethyl sulfone, CS(C)(=O)=O: exchange of groups with methane | 6
COC(CS(C)(=O)=O)OC(C)=O + chlorine, ClCl → COC(Cl)(CS(C)(=O)=O)OC(C)=O + hydrogen chloride, Cl: chlorination of a saturated carbon | -118
COC(CS(C)(=O)=O)OC(C)=O + chlorine, ClCl → COC(CS(=O)(=O)CCl)OC(C)=O + hydrogen chloride, Cl: chlorination of a saturated carbon | -93
COC(CS(C)(=O)=O)OC(C)=O + methane, C → ethane, CC + COC(CS(C)(=O)=O)OC=O: exchange of groups with methane | 45
COCC(COc1ccccc1)OC(C)=O + chlorine, ClCl → COCC(COc1ccccc1Cl)OC(C)=O + hydrogen chloride, Cl: chlorination of the aromatic ring | -120
COCC(COc1ccccc1)OC(C)=O + nitric acid, O[N+](=O)[O-] → COCC(COc1cccc([N+](=O)[O-])c1)OC(C)=O + water, O: nitration of the aromatic ring with nitric acid | -129
COCC(COc1ccccc1)OC(C)=O + methane, C → CCOc1ccccc1 + COCCOC(C)=O: exchange of groups with methane | 19
COCC(COc1ccccc1)OC(C)=O + water, O → acetic acid, CC(=O)O + COCC(O)COc1ccccc1: hydrolysis of the C(=O)-O bond | 4